Reaction energies, calculated (isolated molecules, 298.15 K, from a machine-learned potential, ±0.03 eV):

| reaction | type | ΔH (eV) |
| --- | --- | --- |
| CCCC(=O)C=CCS + ClCl (chlorine) → CCCC(=O)C=CC(S)Cl + Cl (hydrogen chloride) | chlorination of a saturated carbon | -1.140 |
| CCCC=CC(=O)CC + BrBr (bromine) → CCCC(Br)C(Br)C(=O)CC | addition of bromine to the C=C bond | -1.136 |
| CCCC=CC(=O)CN + C#N (hydrogen cyanide) → CCCC=CC(O)(C#N)CN | addition of hydrogen cyanide to the carbonyl group | -0.498 |
| CCCC=CC(=O)CS + BrBr (bromine) → CCCC(Br)C(Br)C(=O)CS | addition of bromine to the C=C bond | -1.068 |